Bond dissociation enthalpies of FCC1(S)CCC1, calculated (isolated molecules, 298.15 K, ±1.8 kJ/mol)

bond,radicals formed,bond dissociation enthalpy (kJ/mol)
C-F,fluorine atom ([F]) + [CH2]C1(S)CCC1,472
C-H,FCC1(S)[CH]CC1 + hydrogen atom ([H]),421
C-H,FCC1(S)C[CH]C1 + hydrogen atom ([H]),421
C-H,F[CH]C1(S)CCC1 + hydrogen atom ([H]),415
C-C,[CH2]F + S[C]1CCC1,368
S-H,FCC1([S])CCC1 + hydrogen atom ([H]),364
C-S,FC[C]1CCC1 + sulfanyl radical ([SH]),318